Computed conformers (isolated molecules, atoms numbered as in the SMILES, hydrogens last, ±0.004 eV)

N[C@H]1C[C@@H](S(N)(=O)=O)c2ncc3cnnc(CO)c3c21

conformer: shape | ΔE (eV)
1: H21-N1-C2-C3 64°; C3-C4-S5-N6 -180°; C4-S5-N6-H27 78°; N15-C16-C17-O18 102°; C16-C17-O18-H33 76°; hydrogen bond N1-H···O8 2.14 Å; hydrogen bond O18-H···N1 1.85 Å | 0.000
2: H21-N1-C2-C3 67°; C3-C4-S5-N6 -179°; C4-S5-N6-H27 77°; N15-C16-C17-O18 3°; C16-C17-O18-H33 -4°; hydrogen bond N1-H···O8 2.20 Å; hydrogen bond O18-H···N15 1.96 Å | 0.030
3: H21-N1-C2-C3 67°; C3-C4-S5-N6 -179°; C4-S5-N6-H27 77°; N15-C16-C17-O18 -108°; C16-C17-O18-H33 70°; hydrogen bond N1-H···O7 2.20 Å | 0.049
4: H21-N1-C2-C3 65°; C3-C4-S5-N6 -64°; C4-S5-N6-H27 122°; N15-C16-C17-O18 102°; C16-C17-O18-H33 77°; hydrogen bond N1-H···O7 2.10 Å; hydrogen bond O18-H···N1 1.85 Å | 0.170

N[C@H]1C[C@H]1C(=O)N[C@H]1C[C@H]2CC[C@H](C(=O)Nc3cnsc3)C[C@H]2C1

1: H25-N1-C2-C3 -38°; C3-C4-C5-O6 26°; C4-C5-N7-C8 -176°; C5-N7-C8-C9 167°; C12-C13-C14-O15 -138°; C9 on C10 axial; C14 on C13 axial; C24 on C23 equatorial; hydrogen bond N1-H···O6 2.11 Å | 0.000
2: H25-N1-C2-C3 -39°; C3-C4-C5-O6 25°; C4-C5-N7-C8 -180°; C5-N7-C8-C9 167°; C12-C13-C14-O15 -29°; hydrogen bond N1-H···O6 2.18 Å | 0.030
3: H25-N1-C2-C3 -157°; C3-C4-C5-O6 25°; C4-C5-N7-C8 177°; C5-N7-C8-C9 163°; C12-C13-C14-O15 74°; hydrogen bond N1-H···O6 2.18 Å | 0.082
4: H25-N1-C2-C3 -162°; C3-C4-C5-O6 -129°; C4-C5-N7-C8 180°; C5-N7-C8-C9 166°; C12-C13-C14-O15 -31°; hydrogen bond N7-H···N1 2.03 Å | 0.094
5: H25-N1-C2-C3 -160°; C3-C4-C5-O6 -134°; C4-C5-N7-C8 176°; C5-N7-C8-C9 158°; C12-C13-C14-O15 -116°; hydrogen bond N7-H···N1 2.04 Å | 0.101

N[C@H]1C[C@H]1C(=O)N[C@H]1C[C@H]2C[C@@H](C(=O)Nc3cnsc3)CC[C@@H]2C1

1: H25-N1-C2-C3 80°; C3-C4-C5-O6 -126°; C4-C5-N7-C8 -179°; C5-N7-C8-C9 -64°; C11-C12-C13-O14 -122°; C9 on C10 equatorial; C13 on C12 equatorial; C24 on C23 equatorial; hydrogen bond N7-H···N1 2.01 Å | 0.000
2: H25-N1-C2-C3 -163°; C3-C4-C5-O6 -123°; C4-C5-N7-C8 -177°; C5-N7-C8-C9 92°; C11-C12-C13-O14 64°; C9 on C10 equatorial; C13 on C12 equatorial; C24 on C23 equatorial; hydrogen bond N7-H···N1 2.02 Å | 0.008
3: H25-N1-C2-C3 -157°; C3-C4-C5-O6 25°; C4-C5-N7-C8 -180°; C5-N7-C8-C9 168°; C11-C12-C13-O14 -61°; C9 on C10 equatorial; C13 on C12 equatorial; C24 on C23 equatorial; hydrogen bond N1-H···O6 2.18 Å | 0.011
4: H25-N1-C2-C3 -163°; C3-C4-C5-O6 -129°; C4-C5-N7-C8 177°; C5-N7-C8-C9 72°; C11-C12-C13-O14 -58°; C9 on C10 equatorial; C13 on C12 equatorial; C24 on C23 equatorial; hydrogen bond N7-H···N1 2.03 Å | 0.042
5: H25-N1-C2-C3 80°; C3-C4-C5-O6 -130°; C4-C5-N7-C8 178°; C5-N7-C8-C9 168°; C11-C12-C13-O14 -171°; C9 on C10 equatorial; C13 on C12 equatorial; C24 on C23 equatorial; hydrogen bond N7-H···N1 2.03 Å | 0.083

N[C@H]1C[C@H]1S(=O)(=O)[C@H]1C[C@H]2SCC[C@H]2CN1

1: H17-N1-C2-C3 -155°; C3-C4-S5-O6 24°; C4-S5-C8-C9 172°; S5 on C8 equatorial; S11 on C10 equatorial; C13 on C14 axial; hydrogen bond N1-H···O6 2.25 Å | 0.000
2: H17-N1-C2-C3 -28°; C3-C4-S5-O6 28°; C4-S5-C8-C9 64°; hydrogen bond N1-H···O6 2.20 Å | 0.060
3: H17-N1-C2-C3 -37°; C3-C4-S5-O6 157°; C4-S5-C8-C9 178°; hydrogen bond N1-H···O7 2.24 Å | 0.102
4: H17-N1-C2-C3 -155°; C3-C4-S5-O6 154°; C4-S5-C8-C9 -55°; hydrogen bond N1-H···O7 2.22 Å | 0.135
5: H17-N1-C2-C3 -38°; C3-C4-S5-O6 28°; C4-S5-C8-C9 47°; S5 on C8 equatorial; S11 on C10 equatorial; C13 on C14 axial; hydrogen bond N1-H···O6 2.25 Å | 0.135

N[C@H]1C[C@H]1S(=O)(=O)[C@H]1C[C@@H]2SCC[C@H]2CN1

1: H17-N1-C2-C3 -153°; C3-C4-S5-O6 151°; C4-S5-C8-C9 68°; S5 on C8 axial; S11 on C10 equatorial; C13 on C14 equatorial; hydrogen bond N1-H···O7 2.26 Å | 0.000
2: H17-N1-C2-C3 -39°; C3-C4-S5-O6 31°; C4-S5-C8-C9 67°; S5 on C8 axial; S11 on C10 equatorial; C13 on C14 equatorial; hydrogen bond N1-H···O6 2.24 Å | 0.006
3: H17-N1-C2-C3 -178°; C3-C4-S5-O6 12°; C4-S5-C8-C9 60°; S5 on C8 axial; S11 on C10 equatorial; C13 on C14 equatorial | 0.078
4: H17-N1-C2-C3 -145°; C3-C4-S5-O6 133°; C4-S5-C8-C9 65°; S5 on C8 axial; S11 on C10 equatorial; C13 on C14 equatorial | 0.105

N[C@H]1C[C@@H]1S(=O)(=O)[C@H]1C[C@@H]2SCC[C@H]2CN1

1: H17-N1-C2-C3 82°; C3-C4-S5-O6 -39°; C4-S5-C8-C9 66°; S5 on C8 axial; S11 on C10 equatorial; C13 on C14 equatorial | 0.000
2: H17-N1-C2-C3 -155°; C3-C4-S5-O6 -161°; C4-S5-C8-C9 71°; S5 on C8 axial; S11 on C10 equatorial; C13 on C14 equatorial | 0.001
3: H17-N1-C2-C3 88°; C3-C4-S5-O6 -156°; C4-S5-C8-C9 175°; S5 on C8 axial; S11 on C10 equatorial; C13 on C14 equatorial | 0.024
4: H17-N1-C2-C3 80°; C3-C4-S5-O6 100°; C4-S5-C8-C9 174°; S5 on C8 axial; S11 on C10 equatorial; C13 on C14 equatorial | 0.048
5: H17-N1-C2-C3 -156°; C3-C4-S5-O6 -158°; C4-S5-C8-C9 -49°; S5 on C8 axial; S11 on C10 equatorial; C13 on C14 equatorial | 0.050